Calculated conformers (isolated molecules, atoms numbered as in the SMILES, hydrogens last, from a machine-learned potential, ±0.1 kcal/mol)

N#Cc1ccc(CO/C=C/CN)cc1

conformer,shape,ΔE (kcal/mol)
1,C5-C6-C7-O8 -153°; C6-C7-O8-C9 74°; C7-O8-C9-C10 -2°; C9-C10-C11-N12 122°; C10-C11-N12-H23 178°,0.00
2,C5-C6-C7-O8 -153°; C6-C7-O8-C9 74°; C7-O8-C9-C10 -2°; C9-C10-C11-N12 115°; C10-C11-N12-H23 -53°,0.15
3,C5-C6-C7-O8 -114°; C6-C7-O8-C9 -179°; C7-O8-C9-C10 0°; C9-C10-C11-N12 120°; C10-C11-N12-H23 177°,0.31
4,C5-C6-C7-O8 -88°; C6-C7-O8-C9 -180°; C7-O8-C9-C10 0°; C9-C10-C11-N12 115°; C10-C11-N12-H23 63°,0.77
5,C5-C6-C7-O8 27°; C6-C7-O8-C9 74°; C7-O8-C9-C10 -3°; C9-C10-C11-N12 10°; C10-C11-N12-H23 69°,0.88

N#Cc1ccc(CO/C=C\CN)cc1

conformer,shape,ΔE (kcal/mol)
1,C5-C6-C7-O8 25°; C6-C7-O8-C9 73°; C7-O8-C9-C10 -152°; C9-C10-C11-N12 123°; C10-C11-N12-H23 -51°,0.00
2,C5-C6-C7-O8 20°; C6-C7-O8-C9 73°; C7-O8-C9-C10 -158°; C9-C10-C11-N12 132°; C10-C11-N12-H23 -63°,0.02
3,C5-C6-C7-O8 19°; C6-C7-O8-C9 72°; C7-O8-C9-C10 -168°; C9-C10-C11-N12 -113°; C10-C11-N12-H23 56°,0.13
4,C5-C6-C7-O8 19°; C6-C7-O8-C9 73°; C7-O8-C9-C10 -178°; C9-C10-C11-N12 -129°; C10-C11-N12-H23 65°,0.15
5,C5-C6-C7-O8 113°; C6-C7-O8-C9 -71°; C7-O8-C9-C10 128°; C9-C10-C11-N12 -120°; C10-C11-N12-H23 -176°,0.30

N#Cc1ccc(CO/C=C/c2ccco2)cc1

conformer,shape,ΔE (kcal/mol)
1,C5-C6-C7-O8 28°; C6-C7-O8-C9 73°; C7-O8-C9-C10 -3°; C9-C10-C11-C12 178°,0.00
2,C5-C6-C7-O8 -120°; C6-C7-O8-C9 -179°; C7-O8-C9-C10 0°; C9-C10-C11-C12 -180°,0.39
3,C5-C6-C7-O8 22°; C6-C7-O8-C9 71°; C7-O8-C9-C10 -173°; C9-C10-C11-C12 179°,1.06
4,C5-C6-C7-O8 149°; C6-C7-O8-C9 -70°; C7-O8-C9-C10 170°; C9-C10-C11-C12 178°,1.11

NC(=O)/C=C/OCB(O)O

conformer,shape,ΔE (kcal/mol)
1,H11-N1-C2-O3 -171°; N1-C2-C4-C5 -180°; C4-C5-O6-C7 0°; C5-O6-C7-B8 -180°; O6-C7-B8-O9 179°,0.00
2,H11-N1-C2-O3 10°; N1-C2-C4-C5 178°; C4-C5-O6-C7 -175°; C5-O6-C7-B8 86°; O6-C7-B8-O9 -176°,3.20
3,H11-N1-C2-O3 -10°; N1-C2-C4-C5 24°; C4-C5-O6-C7 4°; C5-O6-C7-B8 -78°; O6-C7-B8-O9 169°,3.66
4,H11-N1-C2-O3 -10°; N1-C2-C4-C5 -178°; C4-C5-O6-C7 3°; C5-O6-C7-B8 -76°; O6-C7-B8-O9 170°,4.38
5,H11-N1-C2-O3 -163°; N1-C2-C4-C5 -179°; C4-C5-O6-C7 3°; C5-O6-C7-B8 68°; O6-C7-B8-O9 -153°,6.31

NC(=O)CO/C=C/Br

conformer,shape,ΔE (kcal/mol)
1,H9-N1-C2-O3 -1°; N1-C2-C4-O5 1°; C2-C4-O5-C6 -179°; C4-O5-C6-C7 0°,0.00
2,H9-N1-C2-O3 172°; N1-C2-C4-O5 27°; C2-C4-O5-C6 75°; C4-O5-C6-C7 -5°,0.45
3,H9-N1-C2-O3 -176°; N1-C2-C4-O5 7°; C2-C4-O5-C6 82°; C4-O5-C6-C7 -169°,1.85
4,H9-N1-C2-O3 -180°; N1-C2-C4-O5 -2°; C2-C4-O5-C6 169°; C4-O5-C6-C7 157°,1.92
5,H9-N1-C2-O3 172°; N1-C2-C4-O5 -160°; C2-C4-O5-C6 73°; C4-O5-C6-C7 -2°,4.44

NC(=O)CO/C=C\Br

conformer,shape,ΔE (kcal/mol)
1,H9-N1-C2-O3 -177°; N1-C2-C4-O5 10°; C2-C4-O5-C6 86°; C4-O5-C6-C7 -149°,0.00
2,H9-N1-C2-O3 -1°; N1-C2-C4-O5 -2°; C2-C4-O5-C6 178°; C4-O5-C6-C7 178°,0.27